Tautomeric equilibria (calculated, isolated molecules, 298.15 K, ±1.5 to 4 kJ/mol)

tautomer A: tautomer B | ΔH (A to B) (kJ/mol) | ΔG (A to B) (kJ/mol) | B at equilibrium (%)
C=C(O)Oc1ccc(CO)nc1: CC(=O)Oc1ccc(CO)nc1 | -103.8 | -105.3 | >99
CSC(O)=C(O)CBr: CSC(O)C(=O)CBr | -24.2 | -23.4 | >99
CSC(O)C(O)=CBr: CSC(O)C(=O)CBr | -42.1 | -41.5 | >99
CSC(=O)C(O)CBr: CSC(O)C(=O)CBr | 34.6 | 34.1 | <1
N=C(O)CC(=O)OC(O)=CCF: NC(=O)CC(=O)OC(=O)CCF | -125.2 | -128.1 | >99
NC(=O)CC(=O)OC(O)=CCF: NC(=O)CC(=O)OC(=O)CCF | -68.0 | -69.3 | >99
N=C(O)CC(=O)OC(=O)CCF: NC(=O)CC(=O)OC(=O)CCF | -53.4 | -53.9 | >99
N=C(O)C=C(O)OC(=O)CCF: NC(=O)CC(=O)OC(=O)CCF | -85.9 | -90.6 | >99
C=C(O)CCC(O)C#N: CC(=O)CCC(O)C#N | -56.3 | -58.9 | >99
CC(O)=CCC(O)C#N: CC(=O)CCC(O)C#N | -46.4 | -46.5 | >99
CN1NC=C(N=O)N1: Cn1ncc(NO)n1 | -209.7 | -215.0 | >99
Cn1ncc(=NO)[nH]1: Cn1ncc(NO)n1 | -66.7 | -72.3 | >99
C=C(O)OC(C)=C(C)O: CC(=O)OC(C)C(C)=O | -146.3 | -148.2 | >99
C=C(O)OC(C)C(=C)O: CC(=O)OC(C)C(C)=O | -157.6 | -162.4 | >99
C=C(O)OC(C)C(C)=O: CC(=O)OC(C)C(C)=O | -106.9 | -109.8 | >99
CC(=O)OC(C)=C(C)O: CC(=O)OC(C)C(C)=O | -46.3 | -45.3 | >99
OC(=NCc1ccccc1)NCBr: O=C(NCBr)NCc1ccccc1 | -64.8 | -66.8 | >99
OC(=NCBr)NCc1ccccc1: O=C(NCBr)NCc1ccccc1 | -59.7 | -59.9 | >99
N=C(O)C1CCN(CO)C(=O)C1: NC(=O)C1CCN(CO)C(=O)C1 | -49.8 | -49.3 | >99
NC(O)=C1C=C(O)N(CO)CC1: NC(=O)C1CCN(CO)C(=O)C1 | -176.8 | -174.1 | >99
N=C(O)C1C=C(O)N(CO)CC1: NC(=O)C1CCN(CO)C(=O)C1 | -141.1 | -140.7 | >99
NC(=O)C1C=C(O)N(CO)CC1: NC(=O)C1CCN(CO)C(=O)C1 | -91.7 | -92.0 | >99
COC1c2nnc(C=C3C=CC=CN3)nc2CC(N(C)C)C1OC: COC1c2nnc(Cc3ccccn3)nc2CC(N(C)C)C1OC | -26.4 | -29.0 | >99
COC1C2=NNC(=Cc3ccccn3)N=C2CC(N(C)C)C1OC: COC1c2nnc(Cc3ccccn3)nc2CC(N(C)C)C1OC | -18.6 | -20.6 | >99
COC1C2=C(CC(N(C)C)C1OC)NC(=Cc1ccccn1)N=N2: COC1c2nnc(Cc3ccccn3)nc2CC(N(C)C)C1OC | -42.4 | -43.8 | >99
O=C(O)CC=C(O)CCc1ccccc1: O=C(O)CCC(=O)CCc1ccccc1 | -46.5 | -48.6 | >99
OC(O)=CC=C(O)CCc1ccccc1: O=C(O)CCC(=O)CCc1ccccc1 | -130.5 | -130.6 | >99
O=C(CC=C(O)O)CCc1ccccc1: O=C(O)CCC(=O)CCc1ccccc1 | -91.3 | -93.5 | >99
OC(O)=CCC(O)=CCc1ccccc1: O=C(O)CCC(=O)CCc1ccccc1 | -140.6 | -144.5 | >99
OCC=C(O)C=CCC1CC1: O=C(C=CCC1CC1)CCO | -50.4 | -51.1 | >99
O=C(CC=CC1CC1)CCO: O=C(C=CCC1CC1)CCO | -5.8 | -6.3 | 93
OCC=C(O)CC=CC1CC1: O=C(C=CCC1CC1)CCO | -46.8 | -47.0 | >99
OCCC(O)=CC=CC1CC1: O=C(C=CCC1CC1)CCO | -33.0 | -33.3 | >99
CC1CC(F)=C(O)O1: CC1CC(F)C(=O)O1 | -116.8 | -114.8 | >99